Computed geometry and vibrations (isolated molecules, Å, at the energy minimum)

**N#CN(NB(O)OCO)c1ncno1, C4H6BN5O4**

20
C4H6BN5O4
H -1.106 2.931 -0.132
O -0.005 3.080 1.640
H 1.361 2.278 0.427
H -2.154 -0.227 -1.397
B -0.971 1.006 -0.099
N -1.016 -1.431 -0.267
H 1.384 1.616 2.087
H -0.439 2.893 2.476
O 0.789 -2.867 -0.361
H 2.805 -1.638 -2.463
C 0.753 1.958 1.271
C -1.516 -2.111 0.783
N -1.976 -2.693 1.673
N -1.577 -0.201 -0.575
O -1.384 2.172 -0.654
N 0.880 -1.070 -1.664
O -0.051 0.863 0.906
N 2.017 -2.943 -1.068
C 1.990 -1.869 -1.799
C 0.217 -1.748 -0.783

Vibrational wavenumbers, cm⁻¹: 26, 42, 61, 74, 92, 130, 151, 177, 221, 289, 306, 375, 401, 441, 450, 488, 534, 546, 622, 630, 660, 676, 722, 753, 813, 888, 927, 966, 980, 1038, 1053, 1086, 1132, 1149, 1219, 1272, 1288, 1294, 1366, 1386, 1405, 1417, 1487, 1540, 1549, 1565, 1648, 2301, 3076, 3137, 3273, 3633, 3813, 3831
Zero-point energy: 361 kJ/mol
Entropy at 298.15 K (vibrations below 60 cm^-1 counted as 60): 485.6 J/(mol K)
Rotational constants (GHz): 1.023, 0.483, 0.408

**N#CN(O)[C@@]1(Cl)C[C@@]2(CN)S[C@@]2(C#N)S1, C7H7ClN4OS2**

22
C7H7ClN4OS2
N 1.793 3.927 -1.848
O 2.788 0.810 -1.655
H 1.453 -0.990 -0.718
N 1.690 1.525 -1.102
Cl 0.128 0.662 -3.092
H -2.572 -1.781 0.768
C -0.615 -1.730 1.361
N -1.700 -2.238 0.533
S 0.718 0.721 1.896
H 0.188 -2.467 1.384
C 0.441 0.811 -1.332
H -1.832 -3.228 0.682
C 1.721 2.813 -1.539
C -0.822 0.824 0.932
N -3.057 0.769 2.256
C -0.065 -0.455 0.751
C 0.455 -0.560 -0.664
H -0.237 -1.207 -1.200
H -0.897 -1.520 2.396
S -0.902 1.778 -0.584
C -2.056 0.817 1.677
H 3.380 0.721 -0.900

Vibrational wavenumbers, cm⁻¹: 59, 64, 74, 88, 122, 139, 151, 179, 193, 208, 248, 253, 293, 314, 330, 348, 368, 373, 402, 441, 473, 491, 497, 586, 587, 624, 650, 674, 697, 772, 835, 868, 919, 937, 984, 1070, 1076, 1081, 1102, 1162, 1196, 1212, 1255, 1296, 1350, 1364, 1398, 1412, 1482, 1504, 1669, 2280, 2285, 3031, 3082, 3092, 3142, 3516, 3607, 3785
Zero-point energy: 381 kJ/mol
Entropy at 298.15 K (vibrations below 60 cm^-1 counted as 60): 524.9 J/(mol K)
Rotational constants (GHz): 0.729, 0.351, 0.331

**N#CN(O)c1[nH]nc2c1[C@@](Cl)(C#CC(=O)O)C[C@@H]2O[C@H](Cl)C(=O)O, C12H8Cl2N4O6**

32
C12H8Cl2N4O6
H 2.241 2.011 1.984
O -2.449 -1.938 0.589
C 1.278 0.452 -1.559
H 2.179 0.003 -1.965
C 3.959 0.764 2.328
C 0.321 1.305 0.406
C -2.896 -2.199 -2.845
C 3.094 1.642 1.414
H -2.037 1.659 2.305
H -2.944 -2.079 -0.242
C -0.669 -1.164 -1.955
C 1.578 1.417 -0.398
C 0.288 -0.613 -1.008
Cl 4.017 3.088 0.915
C -1.608 -1.624 -2.557
N -2.672 -0.585 0.892
O 2.702 0.892 0.316
N -4.235 -0.117 2.794
H -4.022 -2.795 -4.198
C -1.517 0.200 0.859
O 4.519 1.205 3.286
N -0.260 2.031 1.343
C -0.395 0.152 0.066
H 1.813 2.424 -0.740
C -3.511 -0.390 1.930
Cl 1.215 -2.021 -0.328
O -3.137 -2.411 -4.132
N -1.386 1.318 1.616
H 3.460 -0.650 1.191
O 3.988 -0.529 1.993
H 0.764 1.005 -2.345
O -3.680 -2.455 -1.956

Vibrational wavenumbers, cm⁻¹: 22, 25, 34, 35, 38, 62, 71, 81, 99, 115, 119, 126, 157, 170, 199, 202, 210, 233, 254, 301, 342, 359, 372, 404, 408, 455, 470, 478, 497, 514, 532, 561, 568, 577, 603, 617, 621, 651, 660, 676, 682, 700, 716, 739, 759, 769, 826, 834, 874, 899, 939, 979, 1007, 1038, 1074, 1078, 1121, 1138, 1160, 1185, 1223, 1230, 1234, 1278, 1282, 1293, 1334, 1342, 1348, 1391, 1396, 1432, 1463, 1469, 1514, 1518, 1550, 1664, 1748, 1864, 2277, 2299, 3075, 3082, 3094, 3152, 3541, 3632, 3708, 3756
Zero-point energy: 548 kJ/mol
Entropy at 298.15 K (vibrations below 60 cm^-1 counted as 60): 667.9 J/(mol K)
Rotational constants (GHz): 0.351, 0.122, 0.107

**N#CN(O)c1cn[nH]c1Br, C4H3BrN4O**

13
C4H3BrN4O
H 0.111 1.736 -1.468
N -0.788 0.397 1.061
H -0.154 0.144 2.827
C -1.701 1.370 0.831
Br 0.411 -2.763 0.833
C 0.483 -1.266 -0.251
O 0.066 0.789 2.146
C 0.340 0.715 -1.215
C -0.044 -0.007 -0.067
N -2.527 2.161 0.642
N 1.130 -1.239 -1.429
N 1.045 -0.043 -2.044
H 1.628 -1.993 -1.866

Vibrational wavenumbers, cm⁻¹: 26, 86, 129, 173, 203, 250, 308, 336, 433, 460, 532, 533, 577, 658, 679, 705, 882, 907, 950, 1068, 1110, 1162, 1243, 1302, 1390, 1412, 1434, 1501, 1611, 2282, 3260, 3674, 3791
Zero-point energy: 210 kJ/mol
Entropy at 298.15 K (vibrations below 60 cm^-1 counted as 60): 408.5 J/(mol K)
Rotational constants (GHz): 1.452, 0.680, 0.509

**N#CN(c1coc(OCO)n1)c1c(Br)c(F)cn1C(F)(F)F, C10H5BrF4N4O3**

27
C10H5BrF4N4O3
C -2.147 1.781 -1.028
C -1.128 -1.233 2.065
C 0.713 -2.506 2.611
O -0.649 -2.112 2.914
N -2.985 2.502 -1.380
F 1.729 -1.256 -3.756
F 0.526 3.311 -0.651
O 1.604 -1.473 2.771
H 0.710 -2.904 1.597
O -2.394 -0.873 2.251
H 0.933 -3.269 3.347
N 1.067 1.257 -1.430
N -0.514 -0.667 1.070
C -1.496 0.144 0.537
C 1.407 2.326 -0.559
C 1.259 -0.415 -2.850
F 1.437 1.931 0.710
C -2.643 0.036 1.233
C -0.139 0.584 -1.425
H -3.621 0.472 1.176
C 1.938 0.636 -2.307
N -1.191 0.952 -0.574
H 2.930 1.003 -2.483
F 2.604 2.789 -0.881
H 1.477 -0.870 2.029
C -0.047 -0.460 -2.305
Br -1.381 -1.686 -2.680

Vibrational wavenumbers, cm⁻¹: 14, 20, 27, 39, 49, 56, 89, 96, 108, 120, 142, 170, 191, 222, 262, 280, 300, 321, 325, 366, 391, 424, 434, 480, 492, 505, 526, 557, 569, 580, 634, 635, 648, 677, 691, 701, 720, 749, 752, 762, 804, 888, 961, 1004, 1024, 1078, 1089, 1114, 1126, 1148, 1160, 1225, 1230, 1251, 1256, 1312, 1315, 1388, 1403, 1418, 1423, 1432, 1469, 1478, 1521, 1588, 1641, 1648, 1680, 2297, 3070, 3189, 3305, 3321, 3767
Zero-point energy: 426 kJ/mol
Entropy at 298.15 K (vibrations below 60 cm^-1 counted as 60): 619.2 J/(mol K)
Rotational constants (GHz): 0.242, 0.212, 0.173

**N#CN1C[C@@H]([C@@H](O)c2ncc([C@H](O)n3cnc(Cl)c3)s2)C[C@H]1NN, C13H16ClN7O2S**

40
C13H16ClN7O2S
C -1.928 0.854 -1.752
N -5.973 0.090 -0.683
H 1.176 3.038 0.239
C -2.946 0.235 -2.659
H 4.858 -0.273 0.435
H 1.671 0.104 3.638
C 0.513 1.525 1.223
H 5.984 -2.440 0.252
H -2.564 -0.707 -3.064
H 2.791 0.690 0.040
C -0.358 1.413 -0.000
Cl -7.021 -2.385 -0.740
H -0.132 1.728 2.086
N 4.443 -1.197 0.366
C 3.457 -1.615 3.402
H 5.756 -1.853 1.770
H 2.655 1.289 2.758
H -1.214 2.563 -2.866
O -3.191 1.160 -3.681
H 0.537 -0.572 1.646
H 2.787 -2.206 0.983
N -4.155 -0.118 -1.938
H -4.361 -2.211 -2.439
C 1.270 0.224 1.483
C -5.869 -1.191 -1.144
C -1.159 1.952 -1.981
N 5.286 -2.194 0.938
C -4.927 0.708 -1.179
N 3.202 -0.729 2.439
C 2.186 0.307 2.702
H -3.770 0.750 -4.330
C 3.169 -1.186 1.016
C 2.224 -0.184 0.368
C -4.762 -1.358 -1.925
H 1.728 -0.617 -0.497
O 1.415 2.592 1.063
N -0.271 2.265 -0.978
S -1.534 0.170 -0.221
N 3.706 -2.363 4.258
H -4.679 1.744 -1.029

Vibrational wavenumbers, cm⁻¹: 4, 6, 13, 28, 39, 49, 59, 78, 110, 123, 132, 158, 160, 167, 189, 216, 241, 249, 296, 302, 308, 318, 333, 350, 382, 402, 415, 421, 470, 475, 508, 534, 538, 545, 580, 600, 626, 635, 650, 677, 717, 732, 759, 784, 798, 805, 823, 831, 842, 893, 900, 904, 960, 968, 984, 1014, 1047, 1091, 1092, 1099, 1116, 1118, 1145, 1160, 1165, 1182, 1189, 1203, 1223, 1233, 1240, 1263, 1267, 1277, 1288, 1294, 1305, 1324, 1325, 1328, 1342, 1372, 1382, 1384, 1390, 1410, 1431, 1449, 1463, 1495, 1513, 1518, 1521, 1529, 1553, 1585, 1681, 2270, 2998, 3027, 3036, 3058, 3066, 3081, 3121, 3129, 3253, 3264, 3283, 3458, 3471, 3593, 3717, 3829
Zero-point energy: 806 kJ/mol
Entropy at 298.15 K (vibrations below 60 cm^-1 counted as 60): 676.6 J/(mol K)
Rotational constants (GHz): 0.358, 0.081, 0.074